Calculated conformers (gas phase, atoms numbered as in the SMILES, hydrogens last, machine-learned potential, ±0.4 kJ/mol)

**C#C[C@H](C=C)OC(=O)CS(C)(=O)=O**

conformer	shape	energy above the lowest (kJ/mol)
1	C2-C3-C4-C5 128°; C2-C3-O6-C7 -154°; C3-O6-C7-O8 6°; O6-C7-C9-S10 106°; C7-C9-S10-C11 70°	0.0
2	C2-C3-C4-C5 -1°; C2-C3-O6-C7 -154°; C3-O6-C7-O8 -3°; O6-C7-C9-S10 -111°; C7-C9-S10-C11 -70°	1.7
3	C2-C3-C4-C5 4°; C2-C3-O6-C7 -152°; C3-O6-C7-O8 6°; O6-C7-C9-S10 72°; C7-C9-S10-C11 -80°	2.2
4	C2-C3-C4-C5 121°; C2-C3-O6-C7 -78°; C3-O6-C7-O8 -3°; O6-C7-C9-S10 -107°; C7-C9-S10-C11 -67°	2.8
5	C2-C3-C4-C5 1°; C2-C3-O6-C7 -153°; C3-O6-C7-O8 -4°; O6-C7-C9-S10 -68°; C7-C9-S10-C11 77°	3.4

**Cc1ccc([C@H](C[S@](C)=O)N=O)cc1**

conformer	shape	energy above the lowest (kJ/mol)
1	C4-C5-C6-C7 -114°; C5-C6-C7-S8 62°; C6-C7-S8-C9 168°; C5-C6-N11-O12 -122°	0.0
2	C4-C5-C6-C7 -111°; C5-C6-C7-S8 145°; C6-C7-S8-C9 64°; C5-C6-N11-O12 108°	0.5
3	C4-C5-C6-C7 -133°; C5-C6-C7-S8 149°; C6-C7-S8-C9 63°; C5-C6-N11-O12 -101°	4.0
4	C4-C5-C6-C7 -113°; C5-C6-C7-S8 68°; C6-C7-S8-C9 -90°; C5-C6-N11-O12 -127°	5.1
5	C4-C5-C6-C7 62°; C5-C6-C7-S8 71°; C6-C7-S8-C9 -88°; C5-C6-N11-O12 -124°	5.2

**Cc1ccc([C@H](C[S@@](C)=O)N=O)cc1**

conformer	shape	energy above the lowest (kJ/mol)
1	C4-C5-C6-C7 -113°; C5-C6-C7-S8 165°; C6-C7-S8-C9 -175°; C5-C6-N11-O12 114°	0.0
2	C4-C5-C6-C7 -115°; C5-C6-C7-S8 74°; C6-C7-S8-C9 -85°; C5-C6-N11-O12 -129°	1.6
3	C4-C5-C6-C7 54°; C5-C6-C7-S8 52°; C6-C7-S8-C9 62°; C5-C6-N11-O12 -121°	5.3
4	C4-C5-C6-C7 58°; C5-C6-C7-S8 152°; C6-C7-S8-C9 -79°; C5-C6-N11-O12 107°	6.5

**Cc1ncc(C(=O)c2c(C(N)=O)ccc(OC(F)(F)F)c2Cl)nn1**

conformer	shape	energy above the lowest (kJ/mol)
1	C4-C5-C6-O7 -5°; C5-C6-C8-C9 -97°; C8-C9-C10-N11 -159°; C9-C10-N11-H29 21°; C14-C15-O16-C17 -80°	0.0
2	C4-C5-C6-O7 5°; C5-C6-C8-C9 68°; C8-C9-C10-N11 -154°; C9-C10-N11-H29 172°; C14-C15-O16-C17 -79°	0.1
3	C4-C5-C6-O7 8°; C5-C6-C8-C9 98°; C8-C9-C10-N11 158°; C9-C10-N11-H29 -173°; C14-C15-O16-C17 -80°	0.3
4	C4-C5-C6-O7 -5°; C5-C6-C8-C9 -67°; C8-C9-C10-N11 153°; C9-C10-N11-H29 -24°; C14-C15-O16-C17 -81°	0.4

**CP(C)/C=C/[C@H](Br)C=O**

conformer	shape	energy above the lowest (kJ/mol)
1	C1-P2-C4-C5 19°; C4-C5-C6-Br7 -110°; C5-C6-C8-O9 0°	0.0
2	C1-P2-C4-C5 -19°; C4-C5-C6-Br7 -110°; C5-C6-C8-O9 2°	0.7
3	C1-P2-C4-C5 131°; C4-C5-C6-Br7 -119°; C5-C6-C8-O9 -122°	1.0
4	C1-P2-C4-C5 123°; C4-C5-C6-Br7 -116°; C5-C6-C8-O9 -1°	2.4

**c1nn[nH]c1O[C@]12CCNC[C@@H]1CCN2**

conformer	shape	energy above the lowest (kJ/mol)
1	N4-C5-O6-C7 -46°; C5-O6-C7-C8 -60°; O6 on C7 axial; N15 on C7 equatorial; C13 on C12 equatorial; hydrogen bond N4-H···N15 2.22 Å	0.0
2	N4-C5-O6-C7 157°; C5-O6-C7-C8 -66°; O6 on C7 axial; N15 on C7 equatorial; C13 on C12 equatorial	11.3
3	N4-C5-O6-C7 -46°; C5-O6-C7-C8 -60°; hydrogen bond N4-H···N15 2.22 Å	22.3
4	N4-C5-O6-C7 -173°; C5-O6-C7-C8 -70°	32.1